## Conformers, computed (gas phase, atoms numbered as in the SMILES, hydrogens last, from a machine-learned potential, ±0.004 eV)

### CN(CN)[C@@]12CCC[C@@H](NN)[C@]1(C(C)(C)C)CCCN2

| conformer | shape | energy above the lowest (eV) |
| --- | --- | --- |
| 1 | C1-N2-C3-N4 109°; N2-C3-N4-H26 -173°; C1-N2-C5-C6 135°; C8-C9-N10-N11 -57°; C9-N10-N11-H36 94°; N2 on C5 axial; N20 on C5 equatorial; N10 on C9 axial; C13 on C12 equatorial; C17 on C12 axial; N2 on C5 equatorial; C6 on C5 axial; C9 on C12 equatorial; C13 on C12 axial; hydrogen bond N10-H···N4 2.08 Å | 0.000 |
| 2 | C1-N2-C3-N4 65°; N2-C3-N4-H26 -169°; C1-N2-C5-C6 79°; C8-C9-N10-N11 -73°; C9-N10-N11-H36 -28°; N2 on C5 axial; N20 on C5 equatorial; N10 on C9 axial; C13 on C12 equatorial; C17 on C12 axial; N2 on C5 equatorial; C6 on C5 axial; C9 on C12 equatorial; C13 on C12 axial | 0.043 |
| 3 | C1-N2-C3-N4 65°; N2-C3-N4-H26 48°; C1-N2-C5-C6 140°; C8-C9-N10-N11 -50°; C9-N10-N11-H36 -152°; N2 on C5 axial; N20 on C5 equatorial; N10 on C9 axial; C13 on C12 equatorial; C17 on C12 axial; N2 on C5 equatorial; C6 on C5 axial; C9 on C12 equatorial; C13 on C12 axial | 0.077 |
| 4 | C1-N2-C3-N4 68°; N2-C3-N4-H26 -179°; C1-N2-C5-C6 130°; C8-C9-N10-N11 -62°; C9-N10-N11-H36 -86°; N2 on C5 axial; N20 on C5 equatorial; N10 on C9 axial; C13 on C12 equatorial; C17 on C12 axial; N2 on C5 equatorial; C6 on C5 axial; C9 on C12 equatorial; C13 on C12 axial | 0.149 |
| 5 | C1-N2-C3-N4 67°; N2-C3-N4-H26 49°; C1-N2-C5-C6 81°; C8-C9-N10-N11 -113°; C9-N10-N11-H36 83°; N2 on C5 axial; N20 on C5 equatorial; N10 on C9 axial; C13 on C12 equatorial; C17 on C12 axial; N2 on C5 equatorial; C6 on C5 axial; C9 on C12 equatorial; C13 on C12 axial | 0.191 |

### Nc1cnc(/N=C\c2cnn[nH]2)c(N(O)C(F)F)c1

| conformer | shape | energy above the lowest (eV) |
| --- | --- | --- |
| 1 | H20-N1-C2-C3 -158°; N4-C5-N6-C7 12°; N6-C7-C8-C9 173°; C5-C13-N14-O15 -56°; C13-N14-O15-H26 68°; hydrogen bond N12-H···N4 1.86 Å; hydrogen bond O15-H···N6 1.86 Å | 0.000 |
| 2 | H20-N1-C2-C3 -23°; N4-C5-N6-C7 9°; N6-C7-C8-C9 175°; C5-C13-N14-O15 170°; C13-N14-O15-H26 -133°; hydrogen bond N12-H···N4 1.86 Å | 0.017 |
| 3 | H20-N1-C2-C3 24°; N4-C5-N6-C7 36°; N6-C7-C8-C9 162°; C5-C13-N14-O15 53°; C13-N14-O15-H26 125°; hydrogen bond N12-H···N4 1.91 Å | 0.131 |

### NC(=O)CC(=O)CBr

| conformer | shape | energy above the lowest (eV) |
| --- | --- | --- |
| 1 | H9-N1-C2-O3 166°; N1-C2-C4-C5 48°; C2-C4-C5-O6 -47°; C4-C5-C7-Br8 62°; hydrogen bond N1-H···O6 2.07 Å | 0.000 |
| 2 | H9-N1-C2-O3 -170°; N1-C2-C4-C5 -39°; C2-C4-C5-O6 45°; C4-C5-C7-Br8 72°; hydrogen bond N1-H···O6 2.04 Å | 0.009 |
| 3 | H9-N1-C2-O3 -169°; N1-C2-C4-C5 -43°; C2-C4-C5-O6 49°; C4-C5-C7-Br8 69°; hydrogen bond N1-H···O6 2.06 Å | 0.009 |
| 4 | H9-N1-C2-O3 4°; N1-C2-C4-C5 118°; C2-C4-C5-O6 -100°; C4-C5-C7-Br8 73° | 0.019 |
| 5 | H9-N1-C2-O3 -9°; N1-C2-C4-C5 -94°; C2-C4-C5-O6 95°; C4-C5-C7-Br8 171° | 0.076 |